# Computed electron affinities of radicals (isolated molecules, 298.15 K, from a machine-learned potential, ±0.5 kcal/mol)

radical	anion	electron affinity (kcal/mol)
[NH]Cc1ccc(Br)o1	[NH-]Cc1ccc(Br)o1	26.2
[NH]Cc1ccc(C(=O)O)o1	[NH-]Cc1ccc(C(=O)O)o1	32.4
NCc1ccc(C([O])=O)o1	NCc1ccc(C(=O)[O-])o1	86.1